**Bond lengths and angles, calculated (isolated molecules, atoms numbered as in the SMILES, hydrogens last)**

N=C/C=C\C(N)=O:

| bond | length (Å) |
| --- | --- |
| N1=C2 | 1.281 |
| C2-C3 | 1.464 |
| C3=C4 | 1.342 |
| C4-C5 | 1.488 |
| C5-N6 | 1.361 |
| C5=O7 | 1.219 |

| angle | value (degrees) |
| --- | --- |
| N1-C2-C3 | 117.5 |
| C2-C3-C4 | 127.2 |
| C3-C4-C5 | 125.6 |
| C4-C5-N6 | 113.6 |
| C4-C5-O7 | 124.7 |
| N6-C5-O7 | 121.7 |

CCc1cc(CCl)n[nH]1:

| bond | length (Å) |
| --- | --- |
| C1-C2 | 1.528 |
| C2-C3 | 1.491 |
| C3:C4 | 1.377 |
| C4:C5 | 1.411 |
| C5-C6 | 1.483 |
| C6-Cl7 | 1.796 |
| C5:N8 | 1.329 |
| N8:N9 | 1.345 |
| N9:C3 | 1.355 |

| angle | value (degrees) |
| --- | --- |
| C1-C2-C3 | 112.5 |
| C2-C3-C4 | 131.9 |
| C2-C3-N9 | 122.5 |
| C4-C3-N9 | 105.6 |
| C3-C4-C5 | 105.1 |
| C4-C5-C6 | 129.1 |
| C4-C5-N8 | 111.6 |
| C6-C5-N8 | 119.3 |
| C5-C6-Cl7 | 111.6 |
| C5-N8-N9 | 104.1 |
| N8-N9-C3 | 113.7 |

C=CCO[C@H](C=C)c1ccc([N+](=O)[O-])cc1:

| bond | length (Å) |
| --- | --- |
| C1=C2 | 1.332 |
| C2-C3 | 1.496 |
| C3-O4 | 1.424 |
| O4-C5 | 1.421 |
| C5-C6 | 1.502 |
| C6=C7 | 1.331 |
| C5-C8 | 1.510 |
| C8:C9 | 1.392 |
| C9:C10 | 1.390 |
| C10:C11 | 1.385 |
| C11-N12 | 1.468 |
| N12=O13 | 1.222 |
| N12-O14 | 1.222 |
| C11:C15 | 1.388 |
| C15:C16 | 1.387 |
| C16:C8 | 1.395 |

| angle | value (degrees) |
| --- | --- |
| C1-C2-C3 | 123.3 |
| C2-C3-O4 | 112.6 |
| C3-O4-C5 | 113.4 |
| O4-C5-C6 | 106.0 |
| O4-C5-C8 | 111.8 |
| C6-C5-C8 | 113.4 |
| C5-C6-C7 | 125.7 |
| C5-C8-C9 | 120.4 |
| C5-C8-C16 | 120.0 |
| C9-C8-C16 | 119.5 |
| C8-C9-C10 | 120.8 |
| C9-C10-C11 | 118.3 |
| C10-C11-N12 | 118.8 |
| C10-C11-C15 | 122.4 |

N[C@]1(OC(F)(F)F)CCOC1:

| bond | length (Å) |
| --- | --- |
| N1-C2 | 1.421 |
| C2-O3 | 1.470 |
| O3-C4 | 1.332 |
| C4-F5 | 1.324 |
| C4-F6 | 1.346 |
| C4-F7 | 1.339 |
| C2-C8 | 1.522 |
| C8-C9 | 1.519 |
| C9-O10 | 1.429 |
| O10-C11 | 1.418 |
| C11-C2 | 1.528 |

| angle | value (degrees) |
| --- | --- |
| N1-C2-O3 | 113.2 |
| N1-C2-C8 | 110.6 |
| N1-C2-C11 | 110.3 |
| O3-C2-C8 | 114.7 |
| O3-C2-C11 | 105.2 |
| C8-C2-C11 | 102.0 |
| C2-O3-C4 | 119.4 |
| O3-C4-F5 | 108.7 |
| O3-C4-F6 | 113.5 |
| O3-C4-F7 | 113.1 |
| F5-C4-F6 | 107.8 |
| F5-C4-F7 | 107.5 |
| F6-C4-F7 | 106.0 |
| C2-C8-C9 | 100.4 |

CC(=O)[C@H]1CSCC[C@@H]1OC(F)(F)F:

| bond | length (Å) |
| --- | --- |
| C1-C2 | 1.505 |
| C2=O3 | 1.212 |
| C2-C4 | 1.524 |
| C4-C5 | 1.527 |
| C5-S6 | 1.806 |
| S6-C7 | 1.809 |
| C7-C8 | 1.521 |
| C8-C9 | 1.518 |
| C9-O10 | 1.456 |
| O10-C11 | 1.333 |
| C11-F12 | 1.342 |
| C11-F13 | 1.338 |
| C11-F14 | 1.322 |
| C9-C4 | 1.527 |

| angle | value (degrees) |
| --- | --- |
| C1-C2-O3 | 121.6 |
| C1-C2-C4 | 117.4 |
| O3-C2-C4 | 121.0 |
| C2-C4-C5 | 113.4 |
| C2-C4-C9 | 110.7 |
| C5-C4-C9 | 111.9 |
| C4-C5-S6 | 112.1 |
| C5-S6-C7 | 96.8 |
| S6-C7-C8 | 112.3 |
| C7-C8-C9 | 113.3 |
| C8-C9-O10 | 107.1 |
| C8-C9-C4 | 114.5 |
| O10-C9-C4 | 107.4 |
| C9-O10-C11 | 115.5 |

C=C(/C=C/NC(C)=O)S(C)(=O)=O:

| bond | length (Å) |
| --- | --- |
| C1=C2 | 1.336 |
| C2-C3 | 1.461 |
| C3=C4 | 1.340 |
| C4-N5 | 1.386 |
| N5-C6 | 1.378 |
| C6-C7 | 1.506 |
| C6=O8 | 1.212 |
| C2-S9 | 1.774 |
| S9-C10 | 1.766 |
| S9=O11 | 1.432 |
| S9=O12 | 1.435 |

| angle | value (degrees) |
| --- | --- |
| C1-C2-C3 | 127.1 |
| C1-C2-S9 | 117.6 |
| C3-C2-S9 | 115.4 |
| C2-C3-C4 | 121.9 |
| C3-C4-N5 | 123.8 |
| C4-N5-C6 | 122.2 |
| N5-C6-C7 | 115.0 |
| N5-C6-O8 | 121.9 |
| C7-C6-O8 | 123.1 |
| C2-S9-C10 | 103.0 |
| C2-S9-O11 | 109.1 |
| C2-S9-O12 | 107.2 |
| C10-S9-O11 | 108.0 |
| C10-S9-O12 | 107.8 |